Distorted molecules, computed positions (bohr) and forces (hartree/bohr, ±0.00018). Atoms in the order of the SMILES, hydrogens last

O=C(/C=C/C(F)F)C[N+](=O)[O-]:

Energy above the relaxed shape: 0.3823 hartree

16
positions, forces
O -3.797 1.716 -1.278 0.0005 0.0062 0.0058
C -2.098 1.596 0.227 0.0056 -0.0209 -0.0125
C 0.129 -0.315 -0.359 -0.0995 -0.0323 -0.1362
C 0.115 -2.057 -2.554 -0.2299 0.2392 0.1142
C 1.783 -3.674 -3.066 0.1316 -0.1783 -0.1367
F 2.850 -2.956 -5.592 -0.0142 -0.0097 0.0384
F 0.753 -6.174 -3.610 0.0090 0.0411 0.0119
C -2.107 3.192 2.833 0.1088 -0.3347 -0.0262
N 0.975 2.922 3.082 -0.4349 -0.4521 0.3846
O 1.669 1.453 5.592 -0.0318 0.0225 -0.0782
O 2.204 4.142 2.459 0.4523 0.4543 -0.2730
H 1.531 -0.784 0.659 0.1015 -0.0140 0.0923
H -1.797 -1.672 -3.584 0.0439 -0.0200 0.0041
H 3.389 -4.102 -2.036 0.0267 0.0023 0.0291
H -2.851 1.860 4.086 -0.0156 0.0024 0.0320
H -2.299 4.760 2.466 -0.0539 0.2940 -0.0496

CO[P@](C)(=O)OC[C@@H]1CO1:

Energy above the relaxed shape: 0.2500 hartree

21
positions, forces
C 4.708 3.325 2.137 0.0095 -0.0559 0.1868
O 4.082 0.571 2.206 0.0259 0.0189 0.0286
P 2.010 -0.505 0.570 -0.1014 0.1526 -0.1865
C 1.799 -3.781 0.776 -0.0808 0.1049 0.0432
O 2.138 1.015 -2.298 0.0120 -0.0803 0.1038
O -0.727 0.735 1.390 0.0832 -0.0367 0.0913
C -2.775 1.863 0.455 -0.0002 -0.0223 -0.1391
C -4.248 -0.488 -0.676 -0.0089 0.0205 0.0259
C -3.630 -1.544 -3.159 -0.0668 -0.0289 0.0134
O -5.886 0.234 -2.513 -0.0101 -0.0197 -0.0410
H 3.307 4.414 3.184 -0.0140 -0.0063 -0.0173
H 5.256 4.077 0.540 0.0315 0.0248 -0.0853
H 6.229 3.273 4.079 -0.0282 0.0069 -0.0718
H 1.729 -4.146 2.571 -0.0076 -0.0328 0.1050
H 0.422 -4.445 -0.232 -0.0783 -0.0357 -0.0585
H 3.376 -4.027 0.163 0.1897 -0.0584 -0.0774
H -3.888 3.137 1.570 0.0027 0.0004 0.0163
H -2.024 3.025 -1.615 -0.0271 -0.0280 0.0608
H -5.201 -1.970 0.455 0.0163 0.0142 0.0155
H -4.323 -3.594 -3.676 0.0174 0.0462 0.0127
H -2.562 -0.528 -4.409 0.0353 0.0158 -0.0263

COC(=O)[C@H]1[C@@H]2[C@@H](CC#N)[C@H]12:

Energy above the relaxed shape: 0.0166 hartree

20
positions, forces
C -7.438 2.051 0.939 0.0384 -0.0159 -0.0326
O -5.352 0.204 0.768 0.0080 0.0069 0.0060
C -3.031 1.174 0.177 -0.0478 0.0217 -0.0113
O -2.782 3.400 -0.314 0.0107 -0.0115 0.0051
C -1.122 -0.804 0.042 0.0203 -0.0225 0.0158
C 1.013 -0.498 -1.802 -0.0476 0.0463 -0.0339
C 2.914 -1.877 -0.544 0.0613 -0.0344 0.0229
C 5.730 -1.216 -1.124 -0.0338 -0.0230 -0.0344
C 7.397 -1.885 0.893 0.0412 -0.0060 0.0562
N 8.745 -2.311 2.620 -0.0310 0.0073 -0.0408
C 1.476 0.007 0.902 -0.0123 0.0083 0.0102
H -7.634 2.864 -0.941 -0.0036 0.0028 0.0026
H -8.996 0.897 1.386 -0.0185 -0.0069 0.0098
H -6.957 3.487 2.251 -0.0002 0.0103 0.0141
H -1.729 -2.724 0.560 -0.0001 0.0101 -0.0040
H 0.932 0.927 -3.295 0.0076 -0.0113 0.0042
H 2.616 -3.871 -0.080 0.0014 0.0022 -0.0031
H 5.768 0.780 -1.583 0.0077 0.0033 0.0004
H 6.266 -2.351 -2.850 -0.0025 0.0152 0.0161
H 2.004 1.738 1.845 0.0006 -0.0030 -0.0036